Calculated bonds broken and formed (gas phase, 298.15 K, bond dissociation enthalpies in kJ/mol, ±2 kJ/mol)

O=Cc1cc(S)on1 + hydrogen fluoride (F) -> O=Cc1cc(F)on1 + hydrogen sulfide (S): ΔH 41 kJ/mol
  broken: C-S in O=Cc1cc(S)on1 392, F-H in hydrogen fluoride (F) 570
  formed: C-F in O=Cc1cc(F)on1 541, S-H in hydrogen sulfide (S) 380